# Computed conformers (isolated molecules, atoms numbered as in the SMILES, hydrogens last, ±0.1 kcal/mol)

## CC(C)[C@H]1C=C(c2ccccc2)C1

conformer: shape | ΔE (kcal/mol)
1: C1-C2-C4-C5 -170°; C5-C6-C7-C8 2° | 0.00
2: C1-C2-C4-C5 -46°; C5-C6-C7-C8 1° | 1.03

## C[C@H]1C=C(C=O)C1

conformer: shape; ΔE (kcal/mol)
1: C3-C4-C5-O6 -179°; 0.00
2: C3-C4-C5-O6 2°; 2.11

## CCC1=C[C@H](Br)C1

1: C1-C2-C3-C4 123°; 0.00
2: C1-C2-C3-C4 -121°; 0.10

## CCC1=C[C@H](C(C)=O)C1

conformer: shape | ΔE (kcal/mol)
1: C1-C2-C3-C4 121°; C4-C5-C6-C7 81° | 0.00
2: C1-C2-C3-C4 -122°; C4-C5-C6-C7 -33° | 0.04
3: C1-C2-C3-C4 123°; C4-C5-C6-C7 71° | 0.04
4: C1-C2-C3-C4 -122°; C4-C5-C6-C7 81° | 0.06

## CCC1=C[C@H](C(C)C)C1

1: C1-C2-C3-C4 122°; C4-C5-C6-C7 66° | 0.00
2: C1-C2-C3-C4 -120°; C4-C5-C6-C7 67° | 0.06
3: C1-C2-C3-C4 122°; C4-C5-C6-C7 -170° | 1.00
4: C1-C2-C3-C4 -120°; C4-C5-C6-C7 -45° | 1.13

## CCC1=C[C@H](C2CC2)C1

1: C1-C2-C3-C4 3°; C4-C5-C6-C7 97° | 0.00
2: C1-C2-C3-C4 124°; C4-C5-C6-C7 -31° | 0.30
3: C1-C2-C3-C4 122°; C4-C5-C6-C7 96° | 0.37
4: C1-C2-C3-C4 -124°; C4-C5-C6-C7 -31° | 0.40
5: C1-C2-C3-C4 -119°; C4-C5-C6-C7 167° | 0.42